Enthalpies of homolysis, calculated (gas phase, 298.15 K, some bonds left out, from a machine-learned potential, ±2 kJ/mol)

COCC1CCC(C(=O)O)CC1

| bond | radicals formed | enthalpy of homolysis (kJ/mol) |
| --- | --- | --- |
| C-O | methyl radical ([CH3]) + [O]CC1CCC(C(=O)O)CC1 | 350.0 |
| C-O | methoxy radical (C[O]) + [CH2]C1CCC(C(=O)O)CC1 | 361.7 |
| C-C | [CH2]OC + O=C(O)C1CC[CH]CC1 | 361.7 |
| C-H | COCC1CC[C](C(=O)O)CC1 + hydrogen atom ([H]) | 379.9 |
| C-C | COCC1CC[CH]CC1 + O=[C]O | 385.5 |
| C-H | CO[CH]C1CCC(C(=O)O)CC1 + hydrogen atom ([H]) | 399.2 |
| C-H | [CH2]OCC1CCC(C(=O)O)CC1 + hydrogen atom ([H]) | 402.4 |
| C-H | COC[C]1CCC(C(=O)O)CC1 + hydrogen atom ([H]) | 412.1 |
| C-H | COCC1[CH]CC(C(=O)O)CC1 + hydrogen atom ([H]) | 415.2 |
| C-H | COCC1C[CH]C(C(=O)O)CC1 + hydrogen atom ([H]) | 416.9 |
| O-H | COCC1CCC(C([O])=O)CC1 + hydrogen atom ([H]) | 455.8 |
| C-O | COCC1CCC([C]=O)CC1 + hydroxyl radical ([OH]) | 456.5 |

CC(=O)Oc1ccnc(C2CC2)n1

| bond | radicals formed | enthalpy of homolysis (kJ/mol) |
| --- | --- | --- |
| C-O | acetyl radical (C[C]=O) + [O]c1ccnc(C2CC2)n1 | 355.5 |
| C-C | methyl radical ([CH3]) + O=[C]Oc1ccnc(C2CC2)n1 | 385.0 |
| C-O | CC([O])=O + [c]1ccnc(C2CC2)n1 | 408.4 |
| C-H | [CH2]C(=O)Oc1ccnc(C2CC2)n1 + hydrogen atom ([H]) | 412.1 |
| C-H | CC(=O)Oc1ccnc([C]2CC2)n1 + hydrogen atom ([H]) | 432.2 |
| C-H | CC(=O)Oc1c[c]nc(C2CC2)n1 + hydrogen atom ([H]) | 449.0 |
| C-H | CC(=O)Oc1ccnc(C2[CH]C2)n1 + hydrogen atom ([H]) | 455.7 |
| C-C | CC(=O)Oc1ccn[c]n1 + [CH]1CC1 | 477.9 |
| C-H | CC(=O)Oc1[c]cnc(C2CC2)n1 + hydrogen atom ([H]) | 481.0 |

O=C(C=CO)CC(F)F

| bond | radicals formed | enthalpy of homolysis (kJ/mol) |
| --- | --- | --- |
| C-C | [CH2]C(=O)C=CO + F[CH]F | 368.7 |
| C-C | O=[C]C=CO + [CH2]C(F)F | 371.4 |
| O-H | [O]C=CC(=O)CC(F)F + hydrogen atom ([H]) | 398.3 |
| C-H | O=C([CH]C(F)F)C=CO + hydrogen atom ([H]) | 400.6 |
| C-H | O=C(C=CO)C[C](F)F + hydrogen atom ([H]) | 427.3 |
| C-C | O=[C]CC(F)F + [CH]=CO | 455.2 |
| C-H | O=C([C]=CO)CC(F)F + hydrogen atom ([H]) | 488.2 |
| C-O | [CH]=CC(=O)CC(F)F + hydroxyl radical ([OH]) | 498.8 |
| C-F | O=C(C=CO)C[CH]F + fluorine atom ([F]) | 504.6 |